**Geometry (calculated, gas phase, Å, at the energy minimum)**

27
C10H12N2O3
H -2.659 -1.016 -1.107
O -2.094 -1.832 4.201
O 2.333 1.635 -2.078
H -0.290 -3.385 3.371
H 0.643 -2.088 2.666
C -1.382 -0.505 0.528
C -1.075 -1.526 3.613
H -0.372 0.366 4.224
H -2.057 -0.923 1.260
C 0.321 0.548 -1.398
H -1.712 0.423 3.085
O 0.850 1.016 -3.642
H 1.615 1.062 0.215
C -0.883 -0.037 -1.794
N 0.227 0.117 2.261
N -0.127 -2.406 3.225
H 1.907 2.613 -4.444
H 2.705 1.038 -4.573
C 1.281 1.125 -2.377
C -0.760 -0.066 3.303
H -1.147 -0.079 -2.838
H 1.268 1.388 -5.575
C -1.722 -0.559 -0.821
C 0.672 0.606 -0.056
C -0.176 0.083 0.922
C 1.749 1.553 -4.618
H 0.889 0.850 2.449

Structure: COC(=O)c1cccc(NCC(N)=O)c1